Calculated conformers of C[C@@H](CC(N)=O)c1cccc(S)c1 (gas phase, atoms numbered as in the SMILES, hydrogens last, machine-learned potential, ±0.1 kcal/mol)

conformer,shape,energy above the lowest (kcal/mol)
1,C1-C2-C3-C4 -172°; C2-C3-C4-N5 -122°; C3-C4-N5-H20 15°; C1-C2-C7-C8 -41°; C10-C11-S12-H25 -179°,0.00
2,C1-C2-C3-C4 -174°; C2-C3-C4-N5 -112°; C3-C4-N5-H20 170°; C1-C2-C7-C8 128°; C10-C11-S12-H25 6°,0.22
3,C1-C2-C3-C4 -173°; C2-C3-C4-N5 -119°; C3-C4-N5-H20 170°; C1-C2-C7-C8 136°; C10-C11-S12-H25 -2°,0.23
4,C1-C2-C3-C4 -66°; C2-C3-C4-N5 145°; C3-C4-N5-H20 6°; C1-C2-C7-C8 123°; C10-C11-S12-H25 1°,0.98
5,C1-C2-C3-C4 -66°; C2-C3-C4-N5 143°; C3-C4-N5-H20 4°; C1-C2-C7-C8 -60°; C10-C11-S12-H25 178°,1.03